Calculated heats of reaction (isolated molecules, 298.15 K, ±0.03 eV):

reaction	type	reaction enthalpy (eV)	ΔG (eV)
Fc1ccc(C(Cl)Cl)cc1 + water, O ⇌ OC(Cl)c1ccc(F)cc1 + hydrogen chloride, Cl	exchange of chlorine for hydroxyl	-0.053	-0.029
Fc1ccc(C(Cl)Cl)cc1 + chlorine, ClCl ⇌ Fc1ccc(C(Cl)Cl)cc1Cl + hydrogen chloride, Cl	chlorination of the aromatic ring	-1.132	-1.104
Fc1ccc(C(Cl)Cl)cc1 + methane, C ⇌ Cc1ccc(F)cc1 + dichloromethane, ClCCl	exchange of groups with methane	0.180	0.073
Fc1ccc(C(Cl)Cl)cc1 + chlorine, ClCl ⇌ Fc1ccc(C(Cl)(Cl)Cl)cc1 + hydrogen chloride, Cl	chlorination of a saturated carbon	-0.945	-0.900